Bonds broken and formed, calculated (gas phase, 298.15 K, bond dissociation enthalpies in kJ/mol, ±2 kJ/mol)

CS(=O)(=O)OCCc1ccccc1 + S (hydrogen sulfide) -> SCCc1ccccc1 + CS(=O)(=O)O
Broken: C-O in CS(=O)(=O)OCCc1ccccc1 377.3, S-H in S (hydrogen sulfide) 380.5
Formed: C-S in SCCc1ccccc1 317.4, O-H in CS(=O)(=O)O 452.1
ΔH = 757.8 - 769.5 = -11.7 kJ/mol

CSc1ccncc1N + F (hydrogen fluoride) -> NF + CSc1ccncc1
Broken: N-C in CSc1ccncc1N 437.0, F-H in F (hydrogen fluoride) 570.3
Formed: N-F in NF 291.8, C-H in CSc1ccncc1 471.5
ΔH = 1007.3 - 763.3 = 244.0 kJ/mol